Heats of reaction (computed, gas phase, 298.15 K, machine-learned potential, ±3 kJ/mol)

reaction: type; ΔH (kJ/mol); ΔG (kJ/mol)
Cc1nc(CO)cs1 + nitric acid (O[N+](=O)[O-]) ⇌ Cc1nc(CO)c([N+](=O)[O-])s1 + water (O): nitration of the aromatic ring with nitric acid; -103; -94
Cc1nc(CO)cs1 + chlorine (ClCl) ⇌ Cc1nc(C(O)Cl)cs1 + hydrogen chloride (Cl): chlorination of a saturated carbon; -139; -135
Cc1nc(CO)cs1 ⇌ Cc1nc(C=O)cs1 + hydrogen ([H][H]): loss of hydrogen from the alcohol; 67; 32